Interaction energies, computed (gas phase, molecules kept rigid in the shapes that they have in contact, zero with the same shapes far apart, ±0.004 eV)

cyanide, [C-]#N and aniline, Nc1ccccc1, N···H

distance (Å): energy (eV)
- 1.45: -0.476
- 1.65: -0.728
- 1.85: -0.784
- 2.05: -0.751
- 2.25: -0.684
- 2.55: -0.570
- 2.85: -0.466
- 3.35: -0.335
- 3.85: -0.247
- 4.85: -0.144
- 5.85: -0.089
- 7.85: -0.048

dimethyl sulfoxide, CS(C)=O and acrolein, C=CC=O, O···H

- 1.80: -0.159
- 2.00: -0.283
- 2.20: -0.311
- 2.40: -0.296
- 2.60: -0.263
- 2.90: -0.209
- 3.20: -0.162
- 3.70: -0.106
- 4.20: -0.072
- 5.20: -0.036
- 6.20: -0.021
- 8.20: -0.009

CO[SiH2]Br and methylamine, CN, Si···N

- 1.88: -0.175
- 2.08: -0.554
- 2.28: -0.631
- 2.48: -0.593
- 2.68: -0.516
- 2.98: -0.393
- 3.28: -0.287
- 3.78: -0.164
- 4.28: -0.094
- 5.28: -0.032
- 6.28: -0.012
- 8.28: -0.003